Effects of one substituent, calculated (gas phase, 298.15 K, from a machine-learned potential, ±2 kJ/mol)

Bond dissociation enthalpy:

| substituent | molecule | product | bond dissociation enthalpy (kJ/mol) |
| --- | --- | --- | --- |
| methylthio | CSC1CC(=O)N(C#N)C1 | CSC1[CH]N(C#N)C(=O)C1 + [H] | 393.1 |
| nitro | N#CN1CC([N+](=O)[O-])CC1=O | N#CN1[CH]C([N+](=O)[O-])CC1=O + [H] | 393.8 |
| fluoro | N#CN1CC(F)CC1=O | N#CN1[CH]C(F)CC1=O + [H] | 399.5 |
| H | N#CN1CCCC1=O | N#CN1[CH]CCC1=O + [H] | 400.6 |
| methyl | CC1CC(=O)N(C#N)C1 | CC1[CH]N(C#N)C(=O)C1 + [H] | 401.6 |
| aminomethyl | N#CN1CC(CN)CC1=O | N#CN1[CH]C(CN)CC1=O + [H] | 402.3 |
| hydroxymethyl | N#CN1CC(CO)CC1=O | N#CN1[CH]C(CO)CC1=O + [H] | 403.9 |
| ethynyl | C#CC1CC(=O)N(C#N)C1 | C#CC1[CH]N(C#N)C(=O)C1 + [H] | 405.7 |

| substituent | molecule | product | bond dissociation enthalpy (kJ/mol) |
| --- | --- | --- | --- |
| methyl | Cc1cccc(C(=O)NCC(C)(C)C)c1 | Cc1c[c]ccc1 + CC(C)(C)CN[C]=O | 422.9 |
| isopropyl | CC(C)c1cccc(C(=O)NCC(C)(C)C)c1 | CC(C)c1c[c]ccc1 + CC(C)(C)CN[C]=O | 423.2 |
| ethynyl | C#Cc1cccc(C(=O)NCC(C)(C)C)c1 | C#Cc1c[c]ccc1 + CC(C)(C)CN[C]=O | 423.3 |
| hydroxymethyl | CC(C)(C)CNC(=O)c1cccc(CO)c1 | CC(C)(C)CN[C]=O + OCc1c[c]ccc1 | 423.4 |
| cyano | CC(C)(C)CNC(=O)c1cccc(C#N)c1 | CC(C)(C)CN[C]=O + N#Cc1c[c]ccc1 | 423.5 |
| formyl | CC(C)(C)CNC(=O)c1cccc(C=O)c1 | CC(C)(C)CN[C]=O + O=Cc1c[c]ccc1 | 424.2 |
| methylthio | CSc1cccc(C(=O)NCC(C)(C)C)c1 | CSc1c[c]ccc1 + CC(C)(C)CN[C]=O | 424.4 |
| nitro | CC(C)(C)CNC(=O)c1cccc([N+](=O)[O-])c1 | CC(C)(C)CN[C]=O + O=[N+]([O-])c1c[c]ccc1 | 425.1 |

Deprotonation enthalpy:

| substituent | molecule | product | deprotonation enthalpy (kJ/mol) |
| --- | --- | --- | --- |
| nitro | N#CCNC(=O)NC[N+](=O)[O-] | N#C[CH-]NC(=O)NC[N+](=O)[O-] | 1447.6 |
| fluoro | N#CCNC(=O)NCF | N#C[CH-]NC(=O)NCF | 1465.4 |
| acetoxy | CC(=O)OCNC(=O)NCC#N | CC(=O)OCNC(=O)N[CH-]C#N | 1469.1 |
| acetamido | CC(=O)NCNC(=O)NCC#N | CC(=O)NCNC(=O)N[CH-]C#N | 1472.7 |
| phenyl | N#CCNC(=O)NCc1ccccc1 | N#C[CH-]NC(=O)NCc1ccccc1 | 1478.7 |
| methyl | CCNC(=O)NCC#N | CCNC(=O)N[CH-]C#N | 1485.2 |
| amino | N#CCNC(=O)NCN | N#C[CH-]NC(=O)NCN | 1492.5 |
| dimethylamino | CN(C)CNC(=O)NCC#N | CN(C)CNC(=O)N[CH-]C#N | 1494.1 |